**Bonds broken and formed (computed, gas phase, 298.15 K, bond dissociation enthalpies in kJ/mol, ±2 kJ/mol)**

CN(C)C(=O)CCl + hydrogen peroxide (OO) -> CN(CO)C(=O)CCl + water (O)
Broken: C-H in CN(C)C(=O)CCl 388.5, O-O in hydrogen peroxide (OO) 209.5
Formed: C-O in CN(CO)C(=O)CCl 383.6, H-O in water (O) 496.4
ΔH = 598.0 - 880.0 = -282.0 kJ/mol

CN(C)C(=O)CN + hydrogen peroxide (OO) -> NCO + CN(C)C(=O)O
Broken: C-C in CN(C)C(=O)CN 327.6, O-O in hydrogen peroxide (OO) 209.5
Formed: C-O in NCO 386.6, C-O in CN(C)C(=O)O 449.8
ΔH = 537.1 - 836.4 = -299.3 kJ/mol